A relaxed molecule, calculated positions (nm). Atoms in the order of the SMILES, hydrogens last

# C=CC(C=C)O/C=C/c1ccc(OC)cc1

atom x y z
C1 -0.4022 -0.2767 0.2513
C2 -0.2729 -0.3062 0.2420
C3 -0.1737 -0.2340 0.1554
C4 -0.1153 -0.3292 0.0548
C5 0.0062 -0.3825 0.0651
O6 -0.2413 -0.1267 0.0917
C7 -0.1658 -0.0281 0.0370
C8 -0.0323 -0.0197 0.0308
C9 0.0378 0.0948 -0.0285
C10 0.1662 0.0775 -0.0798
C11 0.2369 0.1822 -0.1388
C12 0.1783 0.3080 -0.1470
O13 0.2377 0.4175 -0.2020
C14 0.3680 0.3997 -0.2540
C15 0.0503 0.3279 -0.0950
C16 -0.0182 0.2231 -0.0361
H17 -0.4449 -0.1946 0.1958
H18 -0.4672 -0.3347 0.3152
H19 -0.2311 -0.3893 0.2977
H20 -0.0937 -0.1939 0.2186
H21 -0.1818 -0.3566 -0.0262
H22 0.0423 -0.4547 -0.0066
H23 0.0728 -0.3552 0.1460
H24 -0.2299 0.0486 -0.0043
H25 0.0294 -0.1013 0.0655
H26 0.2124 -0.0203 -0.0745
H27 0.3360 0.1638 -0.1773
H28 0.3686 0.3268 -0.3351
H29 0.3984 0.4966 -0.2922
H30 0.4375 0.3678 -0.1761
H31 0.0072 0.4268 -0.1001
H32 -0.1156 0.2420 0.0067